Bonds broken and formed, calculated (isolated molecules, 298.15 K, bond dissociation enthalpies in kcal/mol, ±0.5 kcal/mol)

O=C(O)c1ccncc1S + hydrogen chloride, Cl -> O=C(O)Cl + 3-mercaptopyridine, Sc1cccnc1
Broken: C-C in O=C(O)c1ccncc1S 104.6, Cl-H in hydrogen chloride, Cl 103.0
Formed: C-Cl in O=C(O)Cl 84.1, C-H in 3-mercaptopyridine, Sc1cccnc1 112.5
ΔH = 207.6 - 196.6 = 11.0 kcal/mol

CC(=O)OC1CCN(N)C(=O)C1 + chloromethane, CCl -> CC(=O)OC1CCN(C)C(=O)C1 + NCl
Broken: N-N in CC(=O)OC1CCN(N)C(=O)C1 75.8, C-Cl in chloromethane, CCl 83.6
Formed: N-C in CC(=O)OC1CCN(C)C(=O)C1 92.4, N-Cl in NCl 61.3
ΔH = 159.4 - 153.7 = 5.7 kcal/mol

C#CCCC=C + ammonia, N -> aminoacetylene, C#CN + 1-butene, C=CCC
Broken: C-C in C#CCCC=C 125.2, N-H in ammonia, N 107.2
Formed: C-N in aminoacetylene, C#CN 120.8, C-H in 1-butene, C=CCC 101.6
ΔH = 232.4 - 222.4 = 10.0 kcal/mol

CC(=O)OC(CS(C)(=O)=O)c1ccccc1 + hydrogen bromide, Br -> CC(=O)OC(Br)CS(C)(=O)=O + benzene, c1ccccc1
Broken: C-C in CC(=O)OC(CS(C)(=O)=O)c1ccccc1 101.1, Br-H in hydrogen bromide, Br 87.2
Formed: C-Br in CC(=O)OC(Br)CS(C)(=O)=O 66.4, C-H in benzene, c1ccccc1 112.6
ΔH = 188.3 - 179.0 = 9.3 kcal/mol

Cc1nncs1 + hydrogen chloride, Cl -> Clc1nncs1 + methane, C
Broken: C-C in Cc1nncs1 107.5, Cl-H in hydrogen chloride, Cl 103.0
Formed: C-Cl in Clc1nncs1 93.9, C-H in methane, C 104.7
ΔH = 210.5 - 198.6 = 11.9 kcal/mol